Isomers of C14H21FN3O2P (calculated, isolated molecules, 298.15 K, ±0.3 kcal/mol)

isomer	enthalpy above the lowest of these (kcal/mol)
CC(=O)[C@]1(F)C[C@]2(P(C)C)N[C@H](COc3cnc[nH]3)C[C@@H]12	32.9
CC(=O)[C@]1(F)C[C@]2(P(C)C)N[C@H](COc3cnc[nH]3)C[C@H]12	2.3
CC(=O)[C@]1(F)C[C@@]2(P(C)C)N[C@H](COc3cnc[nH]3)C[C@H]21	2.0
CC(=O)[C@]1(F)C[C@]2(P(C)C)N[C@@H](COc3cnc[nH]3)C[C@H]12	0.0